**Calculated conformers of CC(C)c1cccnc1C(C)(C)C (gas phase, atoms numbered as in the SMILES, hydrogens last, machine-learned potential, ±0.4 kJ/mol)**

conformer	shape	relative energy (kJ/mol)
1	C1-C2-C4-C5 -62°; N8-C9-C10-C11 -118°	0.0
2	C1-C2-C4-C5 94°; N8-C9-C10-C11 168°	13.2